Calculated bond dissociation enthalpies (gas phase, 298.15 K, from a machine-learned potential, ±2 kJ/mol)

**N#CC(O)CC1CC1**

{"bond": "C-C", "radicals_formed": "[C]#N + O[CH]CC1CC1", "bond_dissociation_enthalpy_kj_per_mol": 476}
{"bond": "C-O", "radicals_formed": "N#C[CH]CC1CC1 + [OH]", "bond_dissociation_enthalpy_kj_per_mol": 358}
{"bond": "C-C", "radicals_formed": "N#C[CH]O + [CH2]C1CC1", "bond_dissociation_enthalpy_kj_per_mol": 320}
{"bond": "C-C", "radicals_formed": "[CH2]C(O)C#N + [CH]1CC1", "bond_dissociation_enthalpy_kj_per_mol": 424}
{"bond": "C-H", "radicals_formed": "N#C[C](O)CC1CC1 + [H]", "bond_dissociation_enthalpy_kj_per_mol": 361}
{"bond": "O-H", "radicals_formed": "N#CC([O])CC1CC1 + [H]", "bond_dissociation_enthalpy_kj_per_mol": 451}
{"bond": "C-H", "radicals_formed": "N#CC(O)[CH]C1CC1 + [H]", "bond_dissociation_enthalpy_kj_per_mol": 413}
{"bond": "C-H", "radicals_formed": "N#CC(O)C[C]1CC1 + [H]", "bond_dissociation_enthalpy_kj_per_mol": 448}
{"bond": "C-H", "radicals_formed": "N#CC(O)CC1[CH]C1 + [H]", "bond_dissociation_enthalpy_kj_per_mol": 457}

**N#CC(O)CC1CO1**

{"bond": "C-C", "radicals_formed": "[C]#N + O[CH]CC1CO1", "bond_dissociation_enthalpy_kj_per_mol": 467}
{"bond": "C-O", "radicals_formed": "N#C[CH]CC1CO1 + [OH]", "bond_dissociation_enthalpy_kj_per_mol": 362}
{"bond": "C-C", "radicals_formed": "N#C[CH]O + [CH2]C1CO1", "bond_dissociation_enthalpy_kj_per_mol": 324}
{"bond": "C-C", "radicals_formed": "[CH2]C(O)C#N + [CH]1CO1", "bond_dissociation_enthalpy_kj_per_mol": 416}
{"bond": "C-H", "radicals_formed": "N#C[C](O)CC1CO1 + [H]", "bond_dissociation_enthalpy_kj_per_mol": 355}
{"bond": "O-H", "radicals_formed": "N#CC([O])CC1CO1 + [H]", "bond_dissociation_enthalpy_kj_per_mol": 457}
{"bond": "C-H", "radicals_formed": "N#CC(O)[CH]C1CO1 + [H]", "bond_dissociation_enthalpy_kj_per_mol": 414}
{"bond": "C-H", "radicals_formed": "N#CC(O)C[C]1CO1 + [H]", "bond_dissociation_enthalpy_kj_per_mol": 429}
{"bond": "C-H", "radicals_formed": "N#CC(O)CC1[CH]O1 + [H]", "bond_dissociation_enthalpy_kj_per_mol": 438}

**N#CC(O)C[N+](=O)[O-]**

{"bond": "C-C", "radicals_formed": "[C]#N + O=[N+]([O-])C[CH]O", "bond_dissociation_enthalpy_kj_per_mol": 454}
{"bond": "C-O", "radicals_formed": "N#C[CH]C[N+](=O)[O-] + [OH]", "bond_dissociation_enthalpy_kj_per_mol": 361}
{"bond": "C-C", "radicals_formed": "N#C[CH]O + [CH2][N+](=O)[O-]", "bond_dissociation_enthalpy_kj_per_mol": 318}
{"bond": "C-H", "radicals_formed": "N#C[C](O)C[N+](=O)[O-] + [H]", "bond_dissociation_enthalpy_kj_per_mol": 360}
{"bond": "O-H", "radicals_formed": "N#CC([O])C[N+](=O)[O-] + [H]", "bond_dissociation_enthalpy_kj_per_mol": 463}
{"bond": "C-H", "radicals_formed": "N#CC(O)[CH][N+](=O)[O-] + [H]", "bond_dissociation_enthalpy_kj_per_mol": 421}
{"bond": "C-N", "radicals_formed": "[CH2]C(O)C#N + O=[N+][O-]", "bond_dissociation_enthalpy_kj_per_mol": 252}

**N#CC(O)Cc1ccc([N+](=O)[O-])cc1**

{"bond": "C-C", "radicals_formed": "[C]#N + O=[N+]([O-])c1ccc(C[CH]O)cc1", "bond_dissociation_enthalpy_kj_per_mol": 474}
{"bond": "C-O", "radicals_formed": "N#C[CH]Cc1ccc([N+](=O)[O-])cc1 + [OH]", "bond_dissociation_enthalpy_kj_per_mol": 360}
{"bond": "C-C", "radicals_formed": "N#C[CH]O + [CH2]c1ccc([N+](=O)[O-])cc1", "bond_dissociation_enthalpy_kj_per_mol": 275}
{"bond": "C-C", "radicals_formed": "[CH2]C(O)C#N + O=[N+]([O-])c1cc[c]cc1", "bond_dissociation_enthalpy_kj_per_mol": 441}
{"bond": "C-H", "radicals_formed": "N#C[C](O)Cc1ccc([N+](=O)[O-])cc1 + [H]", "bond_dissociation_enthalpy_kj_per_mol": 363}
{"bond": "O-H", "radicals_formed": "N#CC([O])Cc1ccc([N+](=O)[O-])cc1 + [H]", "bond_dissociation_enthalpy_kj_per_mol": 456}
{"bond": "C-H", "radicals_formed": "N#CC(O)[CH]c1ccc([N+](=O)[O-])cc1 + [H]", "bond_dissociation_enthalpy_kj_per_mol": 386}
{"bond": "C-H", "radicals_formed": "N#CC(O)Cc1[c]cc([N+](=O)[O-])cc1 + [H]", "bond_dissociation_enthalpy_kj_per_mol": 477}
{"bond": "C-H", "radicals_formed": "N#CC(O)Cc1c[c]c([N+](=O)[O-])cc1 + [H]", "bond_dissociation_enthalpy_kj_per_mol": 485}
{"bond": "C-N", "radicals_formed": "N#CC(O)Cc1cc[c]cc1 + O=[N+][O-]", "bond_dissociation_enthalpy_kj_per_mol": 305}

**N#CCC(C#N)COc1ccccc1**

{"bond": "C-C", "radicals_formed": "[C]#N + [CH2]C(C#N)COc1ccccc1", "bond_dissociation_enthalpy_kj_per_mol": 501}
{"bond": "C-C", "radicals_formed": "[CH2]C#N + N#C[CH]COc1ccccc1", "bond_dissociation_enthalpy_kj_per_mol": 311}
{"bond": "C-C", "radicals_formed": "N#CC[CH]COc1ccccc1 + [C]#N", "bond_dissociation_enthalpy_kj_per_mol": 492}
{"bond": "C-C", "radicals_formed": "N#C[CH]CC#N + [CH2]Oc1ccccc1", "bond_dissociation_enthalpy_kj_per_mol": 340}
{"bond": "C-O", "radicals_formed": "[CH2]C(C#N)CC#N + [O]c1ccccc1", "bond_dissociation_enthalpy_kj_per_mol": 284}
{"bond": "C-O", "radicals_formed": "N#CCC(C#N)C[O] + [c]1ccccc1", "bond_dissociation_enthalpy_kj_per_mol": 429}
{"bond": "C-H", "radicals_formed": "N#C[CH]C(C#N)COc1ccccc1 + [H]", "bond_dissociation_enthalpy_kj_per_mol": 402}
{"bond": "C-H", "radicals_formed": "N#CC[C](C#N)COc1ccccc1 + [H]", "bond_dissociation_enthalpy_kj_per_mol": 389}
{"bond": "C-H", "radicals_formed": "N#CCC(C#N)[CH]Oc1ccccc1 + [H]", "bond_dissociation_enthalpy_kj_per_mol": 407}
{"bond": "C-H", "radicals_formed": "N#CCC(C#N)COc1[c]cccc1 + [H]", "bond_dissociation_enthalpy_kj_per_mol": 473}
{"bond": "C-H", "radicals_formed": "N#CCC(C#N)COc1c[c]ccc1 + [H]", "bond_dissociation_enthalpy_kj_per_mol": 472}
{"bond": "C-H", "radicals_formed": "N#CCC(C#N)COc1cc[c]cc1 + [H]", "bond_dissociation_enthalpy_kj_per_mol": 476}

**N#CCC(C#N)c1ccc(C(F)(F)F)cc1**

{"bond": "C-C", "radicals_formed": "[C]#N + [CH2]C(C#N)c1ccc(C(F)(F)F)cc1", "bond_dissociation_enthalpy_kj_per_mol": 501}
{"bond": "C-C", "radicals_formed": "[CH2]C#N + N#C[CH]c1ccc(C(F)(F)F)cc1", "bond_dissociation_enthalpy_kj_per_mol": 261}
{"bond": "C-C", "radicals_formed": "N#CC[CH]c1ccc(C(F)(F)F)cc1 + [C]#N", "bond_dissociation_enthalpy_kj_per_mol": 441}
{"bond": "C-C", "radicals_formed": "N#C[CH]CC#N + FC(F)(F)c1cc[c]cc1", "bond_dissociation_enthalpy_kj_per_mol": 398}
{"bond": "C-C", "radicals_formed": "N#CCC(C#N)c1cc[c]cc1 + F[C](F)F", "bond_dissociation_enthalpy_kj_per_mol": 460}
{"bond": "C-F", "radicals_formed": "N#CCC(C#N)c1ccc([C](F)F)cc1 + [F]", "bond_dissociation_enthalpy_kj_per_mol": 496}
{"bond": "C-H", "radicals_formed": "N#C[CH]C(C#N)c1ccc(C(F)(F)F)cc1 + [H]", "bond_dissociation_enthalpy_kj_per_mol": 397}
{"bond": "C-H", "radicals_formed": "N#CC[C](C#N)c1ccc(C(F)(F)F)cc1 + [H]", "bond_dissociation_enthalpy_kj_per_mol": 348}
{"bond": "C-H", "radicals_formed": "N#CCC(C#N)c1[c]cc(C(F)(F)F)cc1 + [H]", "bond_dissociation_enthalpy_kj_per_mol": 477}
{"bond": "C-H", "radicals_formed": "N#CCC(C#N)c1c[c]c(C(F)(F)F)cc1 + [H]", "bond_dissociation_enthalpy_kj_per_mol": 480}

**N#CCC(C#N)c1ccco1**

{"bond": "C-C", "radicals_formed": "[C]#N + [CH2]C(C#N)c1ccco1", "bond_dissociation_enthalpy_kj_per_mol": 500}
{"bond": "C-C", "radicals_formed": "[CH2]C#N + N#C[CH]c1ccco1", "bond_dissociation_enthalpy_kj_per_mol": 244}
{"bond": "C-C", "radicals_formed": "N#CC[CH]c1ccco1 + [C]#N", "bond_dissociation_enthalpy_kj_per_mol": 420}
{"bond": "C-C", "radicals_formed": "N#C[CH]CC#N + [c]1ccco1", "bond_dissociation_enthalpy_kj_per_mol": 431}
{"bond": "C-H", "radicals_formed": "N#C[CH]C(C#N)c1ccco1 + [H]", "bond_dissociation_enthalpy_kj_per_mol": 399}
{"bond": "C-H", "radicals_formed": "N#CC[C](C#N)c1ccco1 + [H]", "bond_dissociation_enthalpy_kj_per_mol": 328}
{"bond": "C-H", "radicals_formed": "N#CCC(C#N)c1[c]cco1 + [H]", "bond_dissociation_enthalpy_kj_per_mol": 505}
{"bond": "C-H", "radicals_formed": "N#CCC(C#N)c1c[c]co1 + [H]", "bond_dissociation_enthalpy_kj_per_mol": 504}
{"bond": "C-H", "radicals_formed": "N#CCC(C#N)c1cc[c]o1 + [H]", "bond_dissociation_enthalpy_kj_per_mol": 504}

**N#CCC(O)C#N**

{"bond": "C-C", "radicals_formed": "[C]#N + [CH2]C(O)C#N", "bond_dissociation_enthalpy_kj_per_mol": 499}
{"bond": "C-C", "radicals_formed": "[CH2]C#N + N#C[CH]O", "bond_dissociation_enthalpy_kj_per_mol": 287}
{"bond": "C-O", "radicals_formed": "N#C[CH]CC#N + [OH]", "bond_dissociation_enthalpy_kj_per_mol": 359}
{"bond": "C-C", "radicals_formed": "N#CC[CH]O + [C]#N", "bond_dissociation_enthalpy_kj_per_mol": 465}
{"bond": "C-H", "radicals_formed": "N#C[CH]C(O)C#N + [H]", "bond_dissociation_enthalpy_kj_per_mol": 403}
{"bond": "C-H", "radicals_formed": "N#CC[C](O)C#N + [H]", "bond_dissociation_enthalpy_kj_per_mol": 365}
{"bond": "O-H", "radicals_formed": "N#CCC([O])C#N + [H]", "bond_dissociation_enthalpy_kj_per_mol": 460}